## Bonds broken and formed (calculated, gas phase, 298.15 K, bond dissociation enthalpies in kcal/mol, machine-learned potential, ±0.5 kcal/mol)

COC(=O)c1cocc1O + Cl (hydrogen chloride) → CCl (chloromethane) + O=C(O)c1cocc1O; broken C-O in COC(=O)c1cocc1O 91.8, Cl-H in Cl (hydrogen chloride) 103.0; formed C-Cl in CCl (chloromethane) 83.6, O-H in O=C(O)c1cocc1O 113.5; ΔH 194.8 - 197.1 = -2.3 kcal/mol